Calculated bond lengths and angles (isolated molecules, atoms numbered as in the SMILES, hydrogens last):

**CC(=O)Nc1nc(COc2ccnnc2)no1**

| bond | length (Å) |
| --- | --- |
| C1-C2 | 1.496 |
| C2=O3 | 1.206 |
| C2-N4 | 1.405 |
| N4-C5 | 1.357 |
| C5:N6 | 1.299 |
| N6:C7 | 1.373 |
| C7-C8 | 1.493 |
| C8-O9 | 1.418 |
| O9-C10 | 1.353 |
| C10:C11 | 1.377 |
| C11:C12 | 1.398 |
| C12:N13 | 1.325 |
| N13:N14 | 1.339 |
| N14:C15 | 1.321 |
| C7:N16 | 1.301 |
| N16:O17 | 1.410 |
| O17:C5 | 1.338 |
| C15:C10 | 1.402 |

| angle | value (degrees) |
| --- | --- |
| C1-C2-O3 | 124.6 |
| C1-C2-N4 | 118.0 |
| O3-C2-N4 | 117.4 |
| C2-N4-C5 | 129.5 |
| N4-C5-N6 | 130.3 |
| N4-C5-O17 | 115.1 |
| N6-C5-O17 | 114.6 |
| C5-N6-C7 | 101.0 |
| N6-C7-C8 | 123.1 |
| N6-C7-N16 | 115.7 |
| C8-C7-N16 | 121.2 |
| C7-C8-O9 | 112.0 |
| C8-O9-C10 | 117.6 |
| O9-C10-C11 | 127.0 |

**CC(=O)Nc1nc(N)nc(CN)n1**

| bond | length (Å) |
| --- | --- |
| C1-C2 | 1.498 |
| C2=O3 | 1.212 |
| C2-N4 | 1.395 |
| N4-C5 | 1.373 |
| C5:N6 | 1.336 |
| N6:C7 | 1.332 |
| C7-N8 | 1.343 |
| C7:N9 | 1.348 |
| N9:C10 | 1.322 |
| C10-C11 | 1.511 |
| C11-N12 | 1.446 |
| C10:N13 | 1.339 |
| N13:C5 | 1.329 |

| angle | value (degrees) |
| --- | --- |
| C1-C2-O3 | 122.9 |
| C1-C2-N4 | 119.8 |
| O3-C2-N4 | 117.3 |
| C2-N4-C5 | 132.9 |
| N4-C5-N6 | 113.5 |
| N4-C5-N13 | 120.3 |
| N6-C5-N13 | 126.2 |
| C5-N6-C7 | 113.9 |
| N6-C7-N8 | 117.6 |
| N6-C7-N9 | 125.7 |
| N8-C7-N9 | 116.7 |
| C7-N9-C10 | 114.0 |
| N9-C10-C11 | 118.4 |
| N9-C10-N13 | 126.1 |

**CC(=O)Nc1nc(N)nc(O)c1S(C)(=O)=O**

| bond | length (Å) |
| --- | --- |
| C1-C2 | 1.499 |
| C2=O3 | 1.210 |
| C2-N4 | 1.401 |
| N4-C5 | 1.373 |
| C5:N6 | 1.323 |
| N6:C7 | 1.342 |
| C7-N8 | 1.347 |
| C7:N9 | 1.334 |
| N9:C10 | 1.321 |
| C10-O11 | 1.321 |
| C10:C12 | 1.417 |
| C12-S13 | 1.737 |
| S13-C14 | 1.763 |
| S13=O15 | 1.435 |
| S13=O16 | 1.444 |
| C12:C5 | 1.419 |

| angle | value (degrees) |
| --- | --- |
| C1-C2-O3 | 122.5 |
| C1-C2-N4 | 120.5 |
| O3-C2-N4 | 117.0 |
| C2-N4-C5 | 131.3 |
| N4-C5-N6 | 118.6 |
| N4-C5-C12 | 119.7 |
| N6-C5-C12 | 121.7 |
| C5-N6-C7 | 116.2 |
| N6-C7-N8 | 116.0 |
| N6-C7-N9 | 127.7 |
| N8-C7-N9 | 116.3 |
| C7-N9-C10 | 116.1 |
| N9-C10-O11 | 114.6 |
| N9-C10-C12 | 122.1 |

**CC(=O)Nc1nc(NCc2cnccn2)c[nH]1**

| bond | length (Å) |
| --- | --- |
| C1-C2 | 1.505 |
| C2=O3 | 1.221 |
| C2-N4 | 1.364 |
| N4-C5 | 1.388 |
| C5:N6 | 1.312 |
| N6:C7 | 1.375 |
| C7-N8 | 1.390 |
| N8-C9 | 1.446 |
| C9-C10 | 1.510 |
| C10:C11 | 1.397 |
| C11:N12 | 1.331 |
| N12:C13 | 1.335 |
| C13:C14 | 1.387 |
| C14:N15 | 1.335 |
| C7:C16 | 1.371 |
| C16:N17 | 1.391 |
| N17:C5 | 1.341 |
| N15:C10 | 1.333 |

| angle | value (degrees) |
| --- | --- |
| C1-C2-O3 | 122.2 |
| C1-C2-N4 | 115.5 |
| O3-C2-N4 | 122.3 |
| C2-N4-C5 | 125.0 |
| N4-C5-N6 | 122.7 |
| N4-C5-N17 | 123.7 |
| N6-C5-N17 | 113.6 |
| C5-N6-C7 | 104.1 |
| N6-C7-N8 | 119.7 |
| N6-C7-C16 | 111.2 |
| N8-C7-C16 | 129.1 |
| C7-N8-C9 | 116.0 |
| N8-C9-C10 | 112.2 |
| C9-C10-C11 | 122.1 |